Calculated heats of reaction (isolated molecules, 298.15 K, machine-learned potential, ±0.7 kcal/mol)

reaction	type	reaction enthalpy (kcal/mol)
CC(C)C1CC(S)OC1=O + chlorine, ClCl = CC(C)C1(Cl)CC(S)OC1=O + hydrogen chloride, Cl	chlorination of a saturated carbon	-27.8
CC(C)C1CC(S)OC1=O + chlorine, ClCl = CC(C)C1C(=O)OC(S)C1Cl + hydrogen chloride, Cl	chlorination of a saturated carbon	-27.5
CC(C)C1CC(S)OC1=O + methane, C = CC1CC(S)OC1=O + propane, CCC	exchange of groups with methane	4.2
CC(C)C1CC(S)OC1=O + methane, C = ethane, CC + CCC1CC(S)OC1=O	exchange of groups with methane	4.0
CN(C)N1CCN(N(C)C)CC1 + chlorine, ClCl = CN(C)N1CCN(N(C)CCl)CC1 + hydrogen chloride, Cl	chlorination of a saturated carbon	-29.6
CN(C)N1CCN(N(C)C)CC1 + chlorine, ClCl = CN(C)N1CCN(N(C)C)C(Cl)C1 + hydrogen chloride, Cl	chlorination of a saturated carbon	-34.3
CS(=O)(=O)Oc1ccc(CN)o1 + chlorine, ClCl = CS(=O)(=O)Oc1ccc(C(N)Cl)o1 + hydrogen chloride, Cl	chlorination of a saturated carbon	-33.4
CS(=O)(=O)Oc1ccc(CN)o1 + chlorine, ClCl = NCc1ccc(OS(=O)(=O)CCl)o1 + hydrogen chloride, Cl	chlorination of a saturated carbon	-20.3
CS(=O)(=O)Oc1ccc(CN)o1 + chlorine, ClCl = CS(=O)(=O)Oc1oc(CN)cc1Cl + hydrogen chloride, Cl	chlorination of the aromatic ring	-25.7
CS(=O)(=O)Oc1ccc(CN)o1 + nitric acid, O[N+](=O)[O-] = CS(=O)(=O)Oc1oc(CN)cc1[N+](=O)[O-] + water, O	nitration of the aromatic ring with nitric acid	-26.5
C[Si](C)(C)CN=C=N + chlorine, ClCl = C[Si](C)(C)C(Cl)N=C=N + hydrogen chloride, Cl	chlorination of a saturated carbon	-30.8
C[Si](C)(C)CN=C=N + chlorine, ClCl = C[Si](C)(CCl)CN=C=N + hydrogen chloride, Cl	chlorination of a saturated carbon	-25.1
CC(C)(C)C(=CC1CCC1)C1CC1 + methane, C = C=C(C1CC1)C(C)(C)C + methylcyclobutane, CC1CCC1	exchange of groups with methane	2.0
CC(C)(C)C(=CC1CCC1)C1CC1 + hydrogen, [H][H] = CCCC(=CC1CCC1)C(C)(C)C	opening of the three-membered ring with hydrogen	-36.5
CC(C)(C)C(=CC1CCC1)C1CC1 + chlorine, ClCl = CC(C)(CCl)C(=CC1CCC1)C1CC1 + hydrogen chloride, Cl	chlorination of a saturated carbon	-30.0
CC(C)(C)C(=CC1CCC1)C1CC1 + methane, C = CC(=CC1CCC1)C1CC1 + isobutane, CC(C)C	exchange of groups with methane	0.5
COC(=O)C1CCN(C(C)C)C1 + methane, C = CC1CCN(C(C)C)C1 + methyl formate, COC=O	exchange of groups with methane	9.4
COC(=O)C1CCN(C(C)C)C1 + water, O = CC(C)N1CCC(C(=O)O)C1 + methanol, CO	hydrolysis of the C(=O)-O bond	3.8
COC(=O)C1CCN(C(C)C)C1 + chlorine, ClCl = COC(=O)C1CN(C(C)C)CC1Cl + hydrogen chloride, Cl	chlorination of a saturated carbon	-29.6
COC(=O)C1CCN(C(C)C)C1 + chlorine, ClCl = COC(=O)C1CCN(C(C)(C)Cl)C1 + hydrogen chloride, Cl	chlorination of a saturated carbon	-37.5
C=Cc1ccc(N)o1 + nitric acid, O[N+](=O)[O-] = C=Cc1cc([N+](=O)[O-])c(N)o1 + water, O	nitration of the aromatic ring with nitric acid	-34.8
C=Cc1ccc(N)o1 + chlorine, ClCl = C=Cc1oc(N)cc1Cl + hydrogen chloride, Cl	chlorination of the aromatic ring	-27.3
C=Cc1ccc(N)o1 + water, O = Nc1ccc(CCO)o1	addition of water to the C=C bond	-5.6
C=Cc1ccc(N)o1 + water, O = CC(O)c1ccc(N)o1	addition of water to the C=C bond	-7.3
O=CCCCc1ccc(F)cc1 + methanol, CO = COC(O)CCCc1ccc(F)cc1	addition of methanol to the carbonyl group	-11.0
O=CCCCc1ccc(F)cc1 + hydrogen peroxide, OO = O=C(O)CCCc1ccc(F)cc1 + water, O	oxidation of the C(=O)-H group with hydrogen peroxide	-88.8
O=CCCCc1ccc(F)cc1 + methylamine, CN = CN=CCCCc1ccc(F)cc1 + water, O	imine formation with methylamine	-4.8
O=CCCCc1ccc(F)cc1 + water, O = OC(O)CCCc1ccc(F)cc1	hydration of the carbonyl group	-6.6
NCc1cc(Cl)n[nH]1 + chlorine, ClCl = NCc1[nH]nc(Cl)c1Cl + hydrogen chloride, Cl	chlorination of the aromatic ring	-25.9
NCc1cc(Cl)n[nH]1 + chlorine, ClCl = NC(Cl)c1cc(Cl)n[nH]1 + hydrogen chloride, Cl	chlorination of a saturated carbon	-32.8
NCc1cc(Cl)n[nH]1 + methane, C = methylamine, CN + Cc1cc(Cl)n[nH]1	exchange of groups with methane	5.2
NCc1cc(Cl)n[nH]1 + nitric acid, O[N+](=O)[O-] = NCc1[nH]nc(Cl)c1[N+](=O)[O-] + water, O	nitration of the aromatic ring with nitric acid	-26.6
CC(C)C=CC[SiH3] + hydrogen bromide, Br = CC(C)CC(Br)C[SiH3]	addition of hydrogen bromide to the C=C bond	-16.6
CC(C)C=CC[SiH3] + bromine, BrBr = CC(C)C(Br)C(Br)C[SiH3]	addition of bromine to the C=C bond	-28.4
CC(C)C=CC[SiH3] + 1,3-butadiene, C=CC=C = CC(C)C1CC=CCC1C[SiH3]	Diels-Alder reaction with 1,3-butadiene	-35.8
CC(C)C=CC[SiH3] + methane, C = CC=CC(C)C + C[SiH3]	exchange of groups with methane	0.8
CS(=O)(=O)c1cc(F)on1 + chlorine, ClCl = CS(=O)(=O)c1noc(F)c1Cl + hydrogen chloride, Cl	chlorination of the aromatic ring	-20.6
CS(=O)(=O)c1cc(F)on1 + chlorine, ClCl = O=S(=O)(CCl)c1cc(F)on1 + hydrogen chloride, Cl	chlorination of a saturated carbon	-21.6
CS(=O)(=O)c1cc(F)on1 + nitric acid, O[N+](=O)[O-] = CS(=O)(=O)c1noc(F)c1[N+](=O)[O-] + water, O	nitration of the aromatic ring with nitric acid	-15.6
(4-cyanophenyl)oxirane, N#Cc1ccc(C2CO2)cc1 + chlorine, ClCl = N#Cc1ccc(C2(Cl)CO2)cc1 + hydrogen chloride, Cl	chlorination of a saturated carbon	-29.4
(4-cyanophenyl)oxirane, N#Cc1ccc(C2CO2)cc1 + chlorine, ClCl = N#Cc1ccc(C2OC2Cl)cc1 + hydrogen chloride, Cl	chlorination of a saturated carbon	-30.2
(4-cyanophenyl)oxirane, N#Cc1ccc(C2CO2)cc1 + water, O = NC(=O)c1ccc(C2CO2)cc1	addition of water to the C≡N bond	-17.5
(4-cyanophenyl)oxirane, N#Cc1ccc(C2CO2)cc1 + nitric acid, O[N+](=O)[O-] = N#Cc1ccc(C2CO2)cc1[N+](=O)[O-] + water, O	nitration of the aromatic ring with nitric acid	-23.3